**Deprotonation enthalpies, computed (isolated molecules, 298.15 K, from a machine-learned potential, ±2 kJ/mol)**

**CS(=O)(=O)c1cccc(C(=O)OCCO)c1**

| ion formed | atom | deprotonation enthalpy (kJ/mol) |
| --- | --- | --- |
| CS(=O)(=O)c1cccc(C(=O)OCC[O-])c1 | O | 1488.4 |
| [CH2-]S(=O)(=O)c1cccc(C(=O)OCCO)c1 | C | 1499.1 |

**CC#CCC(O)CO**

| ion formed | atom | deprotonation enthalpy (kJ/mol) |
| --- | --- | --- |
| CC#CCC([O-])CO | O | 1508.8 |
| CC#CCC(O)C[O-] | O | 1517.8 |

**CC(C)(C)C1CC(=O)N([N+](=O)[O-])C1**

| ion formed | atom | deprotonation enthalpy (kJ/mol) |
| --- | --- | --- |
| CC(C)(C)C1[CH-]C(=O)N([N+](=O)[O-])C1 | C | 1463.3 |